Reaction enthalpies from bond strengths (computed, gas phase, 298.15 K, bond dissociation enthalpies in kJ/mol, from a machine-learned potential, ±2 kJ/mol)

CC(=O)CCC(=N)N + water (O) → N=C(N)CO + acetone (CC(C)=O): ΔH 53 kJ/mol
  broken: C-C in CC(=O)CCC(=N)N 332, O-H in water (O) 496
  formed: C-O in N=C(N)CO 372, C-H in acetone (CC(C)=O) 403